# Calculated bonds broken and formed (gas phase, 298.15 K, bond dissociation enthalpies in kcal/mol, machine-learned potential, ±0.6 kcal/mol)

CC(=O)Cc1cc(CC(C)=O)on1 + N (ammonia) → CC(N)=O (acetamide) + CC(=O)Cc1cc(C)no1
Broken: C-C in CC(=O)Cc1cc(CC(C)=O)on1 74.4, N-H in N (ammonia) 107.2
Formed: C-N in CC(N)=O (acetamide) 98.0, C-H in CC(=O)Cc1cc(C)no1 93.6
ΔH = 181.6 - 191.6 = -10.0 kcal/mol